# Bond dissociation enthalpies (calculated, isolated molecules, 298.15 K, ±0.02 eV)

## CC(=O)Oc1nccc(C(F)(F)F)n1

bond  radicals formed                      bond dissociation enthalpy (eV)
C-C   [CH3] + O=[C]Oc1nccc(C(F)(F)F)n1     4.074
C-O   C[C]=O + [O]c1nccc(C(F)(F)F)n1       3.833
C-O   CC([O])=O + FC(F)(F)c1ccn[c]n1       4.396
C-C   CC(=O)Oc1n[c]ccn1 + F[C](F)F         4.448
C-F   CC(=O)Oc1nccc([C](F)F)n1 + [F]       5.087
C-H   [CH2]C(=O)Oc1nccc(C(F)(F)F)n1 + [H]  4.287
C-H   CC(=O)Oc1n[c]cc(C(F)(F)F)n1 + [H]    4.699
C-H   CC(=O)Oc1nc[c]c(C(F)(F)F)n1 + [H]    5.072

## CC(=O)CC=CC(=O)CC=O

bond  radicals formed                bond dissociation enthalpy (eV)
C-C   [CH3] + O=[C]CC=CC(=O)CC=O     3.694
C-C   C[C]=O + [CH2]C=CC(=O)CC=O     2.860
C-C   [CH2]C(C)=O + [CH]=CC(=O)CC=O  4.159
C-C   [CH]=CCC(C)=O + O=[C]CC=O      4.239
C-C   CC(=O)CC=C[C]=O + [CH2]C=O     3.279
C-C   [CH2]C(=O)C=CCC(C)=O + [CH]=O  3.332
C-H   [CH2]C(=O)CC=CC(=O)CC=O + [H]  4.181
C-H   CC(=O)[CH]C=CC(=O)CC=O + [H]   3.529
C-H   CC(=O)C[C]=CC(=O)CC=O + [H]    4.711
C-H   CC(=O)CC=[C]C(=O)CC=O + [H]    4.847
C-H   CC(=O)CC=CC(=O)[CH]C=O + [H]   3.934
C-H   CC(=O)CC=CC(=O)C[C]=O + [H]    3.914

## O=C(C=CC(O)Cl)CF

bond  radicals formed            bond dissociation enthalpy (eV)
C-C   O=[C]CF + [CH]=CC(O)Cl     4.203
C-C   [CH]=CC(=O)CF + O[CH]Cl    4.260
C-O   O=C(C=C[CH]Cl)CF + [OH]    3.350
C-Cl  O=C(C=C[CH]O)CF + [Cl]     2.682
C-C   O=[C]C=CC(O)Cl + [CH2]F    3.595
C-F   [CH2]C(=O)C=CC(O)Cl + [F]  4.455
C-H   O=C([C]=CC(O)Cl)CF + [H]   4.750
C-H   O=C(C=[C]C(O)Cl)CF + [H]   4.675
C-H   O=C(C=C[C](O)Cl)CF + [H]   3.065
O-H   [O]C(Cl)C=CC(=O)CF + [H]   4.679
C-H   O=C([CH]F)C=CC(O)Cl + [H]  3.907

## CS(=O)(=O)C1CCCC(Cl)C1

bond  radicals formed                   bond dissociation enthalpy (eV)
C-S   [CH3] + O=[S](=O)C1CCCC(Cl)C1     3.096
C-S   C[S](=O)=O + ClC1C[CH]CCC1        3.105
C-Cl  CS(=O)(=O)C1C[CH]CCC1 + [Cl]      3.715
C-H   [CH2]S(=O)(=O)C1CCCC(Cl)C1 + [H]  4.523
C-H   CS(=O)(=O)[C]1CCCC(Cl)C1 + [H]    4.213
C-H   CS(=O)(=O)C1[CH]CCC(Cl)C1 + [H]   4.336
C-H   CS(=O)(=O)C1C[CH]CC(Cl)C1 + [H]   4.317
C-H   CS(=O)(=O)C1CC[CH]C(Cl)C1 + [H]   4.274
C-H   CS(=O)(=O)C1CCC[C](Cl)C1 + [H]    4.219
C-H   CS(=O)(=O)C1[CH]C(Cl)CCC1 + [H]   4.310

## C[Si](C)(C)C(O)c1ccccc1

bond  radicals formed                    bond dissociation enthalpy (eV)
C-Si  [CH3] + C[Si](C)C(O)c1ccccc1       4.058
C-Si  C[Si](C)C + O[CH]c1ccccc1          3.168
C-O   C[Si](C)(C)[CH]c1ccccc1 + [OH]     3.470
C-C   C[Si](C)(C)[CH]O + [c]1ccccc1      4.157
C-H   [CH2][Si](C)(C)C(O)c1ccccc1 + [H]  4.395
C-H   C[Si](C)(C)[C](O)c1ccccc1 + [H]    3.537
O-H   C[Si](C)(C)C([O])c1ccccc1 + [H]    4.025
C-H   C[Si](C)(C)C(O)c1[c]cccc1 + [H]    4.912
C-H   C[Si](C)(C)C(O)c1c[c]ccc1 + [H]    4.873
C-H   C[Si](C)(C)C(O)c1cc[c]cc1 + [H]    4.900

## C=Cc1ccc(C#N)o1

bond  radicals formed           bond dissociation enthalpy (eV)
C-C   [CH]=C + N#Cc1cc[c]o1     5.509
C-C   C=Cc1cc[c]o1 + [C]#N      6.017
C-H   [CH]=Cc1ccc(C#N)o1 + [H]  4.905
C-H   C=[C]c1ccc(C#N)o1 + [H]   4.506
C-H   C=Cc1[c]cc(C#N)o1 + [H]   5.233
C-H   C=Cc1c[c]c(C#N)o1 + [H]   5.246

## OC([SiH3])C(O)Cc1cccs1

bond  radicals formed                  bond dissociation enthalpy (eV)
C-O   [OH] + OC([CH][SiH3])Cc1cccs1    3.873
C-Si  O[CH]C(O)Cc1cccs1 + [SiH3]       3.342
C-C   O[CH][SiH3] + O[CH]Cc1cccs1      3.442
C-O   OC([SiH3])[CH]Cc1cccs1 + [OH]    4.213
C-C   O[CH]C(O)[SiH3] + [CH2]c1cccs1   3.155
C-C   [CH2]C(O)C(O)[SiH3] + [c]1cccs1  4.743
O-H   [O]C([SiH3])C(O)Cc1cccs1 + [H]   4.231
C-H   O[C]([SiH3])C(O)Cc1cccs1 + [H]   3.847
Si-H  OC([SiH2])C(O)Cc1cccs1 + [H]     4.018
C-H   O[C](Cc1cccs1)C(O)[SiH3] + [H]   4.013
O-H   [O]C(Cc1cccs1)C(O)[SiH3] + [H]   4.633
C-H   OC([SiH3])C(O)[CH]c1cccs1 + [H]  3.789
C-H   OC([SiH3])C(O)Cc1[c]ccs1 + [H]   5.006
C-H   OC([SiH3])C(O)Cc1c[c]cs1 + [H]   5.008
C-H   OC([SiH3])C(O)Cc1cc[c]s1 + [H]   5.104

## CS(=O)(=O)CCc1cccc(N)c1

bond  radicals formed                     bond dissociation enthalpy (eV)
C-S   [CH3] + Nc1cccc(CC[S](=O)=O)c1      3.125
C-S   C[S](=O)=O + [CH2]Cc1cccc(N)c1      3.223
C-C   [CH2]S(C)(=O)=O + [CH2]c1cccc(N)c1  3.579
C-C   [CH2]CS(C)(=O)=O + Nc1c[c]ccc1      4.490
C-N   CS(=O)(=O)CCc1c[c]ccc1 + [NH2]      4.549
C-H   [CH2]S(=O)(=O)CCc1cccc(N)c1 + [H]   4.523
C-H   CS(=O)(=O)[CH]Cc1cccc(N)c1 + [H]    4.348
C-H   CS(=O)(=O)C[CH]c1cccc(N)c1 + [H]    3.830
C-H   CS(=O)(=O)CCc1[c]ccc(N)c1 + [H]     4.923
C-H   CS(=O)(=O)CCc1c[c]cc(N)c1 + [H]     4.880
C-H   CS(=O)(=O)CCc1cc[c]c(N)c1 + [H]     4.927
N-H   CS(=O)(=O)CCc1cccc([NH])c1 + [H]    3.988
C-H   CS(=O)(=O)CCc1[c]c(N)ccc1 + [H]     4.915